**House of single atoms of Mg, Mg16, computed**

Start (Å):
Mg (-4.00, -0.06, 0.11); Mg (-2.10, -0.13, -0.02); Mg (-0.32, 0.02, 0.01); Mg (1.62, -0.02, 0.02); Mg (3.57, 0.07, -0.09); Mg (4.07, 1.31, -0.05); Mg (4.00, 3.21, -0.01); Mg (3.88, 5.08, -0.08); Mg (2.85, 6.46, 0.01); Mg (1.55, 7.78, -0.02); Mg (0.23, 9.20, 0.02); Mg (-1.17, 8.22, 0.07); Mg (-2.34, 6.97, -0.00); Mg (-3.79, 5.65, 0.02); Mg (-3.94, 3.76, -0.06); Mg (-4.04, 1.91, 0.09)

Relaxed: Mg16
Energy released: 1671 kcal/mol, ±2%

Heated to 2200 K, 1.5 ps at each temperature: 16 Mg

* * *

**Spring of single atoms of Be and O, Be12O13**

Start (Å):
O 2.66 0.03 0.00
Be 1.99 1.54 0.32
O 0.64 2.49 0.64
Be -0.99 2.50 1.05
O -2.10 1.35 1.39
Be -2.64 -0.21 1.80
O -1.93 -1.72 2.15
Be -0.51 -2.63 2.47
O 1.13 -2.30 2.87
Be 2.30 -1.11 3.11
O 2.58 0.38 3.50
Be 1.77 1.84 3.84
O 0.36 2.57 4.23
Be -1.41 2.28 4.63
O -2.46 0.94 4.94
Be -2.49 -0.75 5.26
O -1.59 -2.00 5.76
Be -0.02 -2.66 6.05
O 1.48 -2.12 6.35
Be 2.54 -0.79 6.73
O 2.60 0.95 7.02
Be 1.46 2.30 7.38
O -0.24 2.63 7.78
Be -1.74 1.84 8.09
O -2.77 0.57 8.49

Relaxed: Be12O13
Energy released: 2937 kJ/mol, ±2%

* * *

**Star of single atoms of C, C21**

Start (Å):
C -0.18 4.72 -0.02
C -0.38 3.32 -0.05
C -0.78 2.02 -0.06
C -1.32 0.87 0.06
C -1.66 -0.57 -0.06
C -2.08 -1.77 -0.09
C -2.40 -3.09 -0.01
C -1.17 -2.65 0.11
C -0.07 -1.93 -0.03
C 0.96 -1.14 0.02
C 2.04 -0.28 0.05
C 3.15 0.50 0.03
C 4.21 1.30 -0.05
C 2.07 1.47 0.06
C 0.56 1.42 0.03
C -1.99 1.39 0.05
C -3.44 1.45 -0.04
C -3.09 0.40 -0.05
C 1.30 -2.71 -0.09
C 2.30 -3.51 -0.09
C 1.98 -1.77 0.01

Relaxed: C21
Energy released: 49.5 eV, ±2%

Relaxed positions (Å):
C -0.99 5.28 -0.11
C -0.71 4.04 -0.09
C -0.42 2.71 -0.06
C -1.42 0.32 -0.05
C -2.40 -0.66 -0.07
C -2.20 -2.04 -0.05
C -2.37 -3.48 -0.03
C -1.12 -2.82 -0.01
C 0.28 -2.53 0.03
C 0.76 -1.21 0.03
C 2.12 -0.90 0.06
C 2.71 0.40 0.07
C 3.52 1.43 0.08
C 2.04 1.77 0.03
C 0.90 2.25 -0.01
C -1.43 1.71 -0.07
C -2.85 1.60 -0.12
C -3.33 0.41 -0.11
C 1.42 -3.30 0.07
C 2.74 -3.45 0.11
C 2.75 -2.12 0.10

* * *

**Star of single atoms of S, S21**

Start (Å):
S (0.08, 7.31, -0.07); S (-0.67, 5.35, -0.08); S (-1.24, 3.31, -0.01); S (-1.88, 1.36, 0.00); S (-2.63, -0.61, 0.03); S (-3.34, -2.72, -0.06); S (-3.88, -4.73, 0.10); S (-1.94, -4.19, -0.04); S (-0.20, -3.07, -0.02); S (1.53, -1.69, -0.04); S (3.21, -0.47, 0.01); S (4.96, 0.81, -0.01); S (6.79, 2.00, 0.10); S (3.14, 2.26, -0.03); S (1.14, 2.38, -0.02); S (-3.13, 2.16, 0.04); S (-5.33, 2.31, 0.02); S (-4.85, 0.89, 0.06); S (1.92, -4.15, 0.00); S (3.61, -5.43, -0.16); S (3.41, -2.63, -0.01)

Relaxed: 2 S6, S4, S3 and S2
Energy released: 2882 kJ/mol, ±2%

Relaxed positions (Å):
S (2.39, 5.35, 1.21); S (2.36, 4.17, 2.72); S (-0.40, 2.01, 1.21); S (-0.40, 0.41, 2.50); S (-1.51, -0.84, 1.37); S (-4.02, -3.05, -0.75); S (-4.00, -3.57, 1.10); S (-2.12, -3.39, -1.52); S (-2.06, -2.70, -3.31); S (0.60, -0.83, -1.26); S (2.02, -0.83, 0.24); S (2.31, 2.28, -1.10); S (2.01, 3.90, -2.12); S (3.93, 2.65, 0.25); S (3.18, 2.23, 2.04); S (-2.41, 2.32, 1.38); S (-2.88, 0.32, -1.33); S (-3.16, 0.48, 0.56); S (1.17, -4.78, -1.77); S (1.13, -4.45, 0.08); S (2.58, -1.24, -1.71)

Heated to 2200 K, 1.5 ps at each temperature: S4, 3 S3 and 4 S2

* * *

**Stick-man of single atoms of Ca and F, Ca12F8**

Start (Å):
Ca (2.52, 0.01, -0.02); Ca (1.15, 2.17, 0.00); Ca (-1.19, 2.14, -0.01); Ca (-2.53, -0.12, 0.12); F (-1.33, -2.24, -0.06); Ca (1.29, -2.18, -0.05); F (-0.04, -5.13, 0.02); F (0.04, -7.59, -0.09); F (-0.05, -10.17, -0.07); Ca (-5.84, -3.37, -0.08); Ca (-3.39, -3.98, 0.02); Ca (1.55, -3.91, -0.05); F (3.66, -2.29, -0.09); F (6.06, -0.84, -0.04); F (-4.21, -16.99, 0.07); Ca (-2.94, -14.91, -0.03); Ca (-1.81, -13.05, -0.16); F (1.81, -12.99, 0.05); Ca (3.06, -14.96, 0.04); Ca (4.10, -16.80, 0.02)

Relaxed: Ca10F7 and Ca2F
Energy released: 52.1 eV, ±2%

Relaxed positions (Å):
Ca 3.13 -2.14 0.62
Ca 2.16 1.43 0.14
Ca -0.77 -0.89 0.39
Ca -2.84 -4.09 0.23
F -1.36 -5.03 1.67
Ca 0.65 -4.47 0.76
F 0.19 -8.26 2.55
F 1.68 -10.70 -0.24
F 0.41 -6.69 0.35
Ca -4.81 -7.20 -0.25
Ca -1.57 -7.25 1.84
Ca 1.08 -8.86 0.67
F 2.76 -4.21 1.07
F 3.65 -0.07 0.33
F -4.56 -9.15 -1.09
Ca -2.60 -9.96 -0.94
Ca -0.56 -6.93 -1.78
F 1.13 -8.42 -1.58
Ca 0.86 -10.57 -2.24
Ca 3.26 -13.73 -2.91

Heated to 2200 K, 1.5 ps at each temperature: Ca6F4, Ca4F3 and Ca2F

* * *

**Wheel of single atoms of C and O, C22O5**

Start (Å):
C 3.78 -0.00 0.09
C 3.49 1.29 0.00
C 2.80 2.33 0.10
C 1.95 3.13 0.04
C 0.62 3.46 0.04
C -0.49 3.55 0.08
C -1.92 3.26 -0.02
C -2.86 2.31 0.07
C -3.50 1.23 0.08
C -3.77 0.07 -0.04
C -3.43 -1.23 -0.07
C -2.82 -2.26 -0.02
C -1.87 -3.18 -0.00
C -0.50 -3.55 0.12
C 0.64 -3.63 -0.01
C 1.97 -3.22 -0.03
C 2.81 -2.27 0.00
C 3.39 -1.27 0.01
O -2.44 -0.12 -0.01
O -1.27 -0.08 0.11
O 0.02 0.06 0.01
O 1.22 -0.11 0.03
O 2.38 0.00 -0.07
C -0.09 -2.50 -0.07
C 0.01 -1.23 0.01
C 0.03 1.31 0.03
C -0.01 2.54 0.01

Relaxed: C22O5
Energy released: 7126 kJ/mol, ±2%